Reaction enthalpies from bond strengths, computed (gas phase, 298.15 K, bond dissociation enthalpies in kcal/mol, ±0.5 kcal/mol)

NCNC(=O)OCF + O (water) -> O=C(NCO)OCF + N (ammonia): ΔH 1.9 kcal/mol
  broken: C-N in NCNC(=O)OCF 83.8, O-H in O (water) 118.6
  formed: C-O in O=C(NCO)OCF 93.3, N-H in N (ammonia) 107.2

NCOC(=O)NCC=O + C (methane) -> CNC(=O)OCN + CC=O (acetaldehyde): ΔH 3.6 kcal/mol
  broken: N-C in NCOC(=O)NCC=O 88.3, C-H in C (methane) 104.7
  formed: N-C in CNC(=O)OCN 94.1, C-H in CC=O (acetaldehyde) 95.3

NCOC(=O)NCF + O (water) -> O=C(O)NCF + NCO: ΔH 4.4 kcal/mol
  broken: C-O in NCOC(=O)NCF 100.9, O-H in O (water) 118.6
  formed: C-O in O=C(O)NCF 110.4, O-H in NCO 104.7